Bonds broken and formed, computed (isolated molecules, 298.15 K, bond dissociation enthalpies in kJ/mol, machine-learned potential, ±2 kJ/mol)

CSc1ncc(C(C)(C)C)cn1 + water (O) -> methanol (CO) + CC(C)(C)c1cnc(S)nc1: ΔH 60 kJ/mol
  broken: C-S in CSc1ncc(C(C)(C)C)cn1 322, O-H in water (O) 496
  formed: C-O in methanol (CO) 384, S-H in CC(C)(C)c1cnc(S)nc1 374

CSc1ncc(C2CC2)cn1 + methane (C) -> methylcyclopropane (CC1CC1) + CSc1ncccn1: ΔH 25 kJ/mol
  broken: C-C in CSc1ncc(C2CC2)cn1 481, C-H in methane (C) 438
  formed: C-C in methylcyclopropane (CC1CC1) 412, C-H in CSc1ncccn1 482

CSc1ncc(CN)cn1 + bromine (BrBr) -> CSc1ncc(Br)cn1 + NCBr: ΔH -30 kJ/mol
  broken: C-C in CSc1ncc(CN)cn1 409, Br-Br in bromine (BrBr) 192
  formed: C-Br in CSc1ncc(Br)cn1 346, C-Br in NCBr 285

CSc1ncc(F)cn1 + water (O) -> methanol (CO) + Fc1cnc(S)nc1: ΔH 60 kJ/mol
  broken: C-S in CSc1ncc(F)cn1 323, O-H in water (O) 496
  formed: C-O in methanol (CO) 384, S-H in Fc1cnc(S)nc1 375

CSc1ncc(N(C)C)cn1 + chlorine (ClCl) -> CN(C)c1cnc(SCCl)nc1 + hydrogen chloride (Cl): ΔH -111 kJ/mol
  broken: C-H in CSc1ncc(N(C)C)cn1 395, Cl-Cl in chlorine (ClCl) 242
  formed: C-Cl in CN(C)c1cnc(SCCl)nc1 317, H-Cl in hydrogen chloride (Cl) 431

Cc1cnc(Br)nc1 + ammonia (N) -> methylamine (CN) + Brc1ncccn1: ΔH 60 kJ/mol
  broken: C-C in Cc1cnc(Br)nc1 445, N-H in ammonia (N) 449
  formed: C-N in methylamine (CN) 352, C-H in Brc1ncccn1 482